**Tautomeric equilibria (calculated, gas phase, 298.15 K, from a machine-learned potential, ±2 kJ/mol)**

{"tautomer_a": "C=C(O)c1ccc(C(N)=O)cn1", "tautomer_b": "CC(=O)c1ccc(C(N)=O)cn1", "delta_h_a_to_b_kj_per_mol": -32.7, "delta_g_a_to_b_kj_per_mol": -36.2}
{"tautomer_a": "CC(=O)c1ccc(C(=N)O)cn1", "tautomer_b": "CC(=O)c1ccc(C(N)=O)cn1", "delta_h_a_to_b_kj_per_mol": -48.5, "delta_g_a_to_b_kj_per_mol": -49.4}
{"tautomer_a": "C=C(O)c1ccc(C(=N)O)cn1", "tautomer_b": "CC(=O)c1ccc(C(N)=O)cn1", "delta_h_a_to_b_kj_per_mol": -81.4, "delta_g_a_to_b_kj_per_mol": -86.0}
{"tautomer_a": "C=C(O)c1ccc(C(N)=O)nc1", "tautomer_b": "CC(=O)c1ccc(C(N)=O)nc1", "delta_h_a_to_b_kj_per_mol": -47.3, "delta_g_a_to_b_kj_per_mol": -48.7}
{"tautomer_a": "CC(=O)c1ccc(C(=N)O)nc1", "tautomer_b": "CC(=O)c1ccc(C(N)=O)nc1", "delta_h_a_to_b_kj_per_mol": -48.4, "delta_g_a_to_b_kj_per_mol": -50.8}
{"tautomer_a": "C=C(O)c1ccc(C(=N)O)nc1", "tautomer_b": "CC(=O)c1ccc(C(N)=O)nc1", "delta_h_a_to_b_kj_per_mol": -103.4, "delta_g_a_to_b_kj_per_mol": -106.3}
{"tautomer_a": "C=C(O)c1ccc(C=O)nc1", "tautomer_b": "CC(=O)c1ccc(C=O)nc1", "delta_h_a_to_b_kj_per_mol": -46.3, "delta_g_a_to_b_kj_per_mol": -48.0}
{"tautomer_a": "C=C(O)c1ccc(CO)cn1", "tautomer_b": "CC(=O)c1ccc(CO)cn1", "delta_h_a_to_b_kj_per_mol": -34.1, "delta_g_a_to_b_kj_per_mol": -37.7}
{"tautomer_a": "C=C(O)c1ccc(CO)nc1", "tautomer_b": "CC(=O)c1ccc(CO)nc1", "delta_h_a_to_b_kj_per_mol": -50.4, "delta_g_a_to_b_kj_per_mol": -52.0}
{"tautomer_a": "CC(O)=c1ccc(=Cc2ccccc2)nc1", "tautomer_b": "CC(=O)c1ccc(Cc2ccccc2)nc1", "delta_h_a_to_b_kj_per_mol": -105.7, "delta_g_a_to_b_kj_per_mol": -106.0}
{"tautomer_a": "CC(=O)C1=CNC(=Cc2ccccc2)C=C1", "tautomer_b": "CC(=O)c1ccc(Cc2ccccc2)nc1", "delta_h_a_to_b_kj_per_mol": -58.2, "delta_g_a_to_b_kj_per_mol": -58.1}
{"tautomer_a": "C=C(O)C1C=CC(=Cc2ccccc2)N=C1", "tautomer_b": "CC(=O)c1ccc(Cc2ccccc2)nc1", "delta_h_a_to_b_kj_per_mol": -160.1, "delta_g_a_to_b_kj_per_mol": -161.2}
{"tautomer_a": "CC(=O)C1C=CC(=Cc2ccccc2)N=C1", "tautomer_b": "CC(=O)c1ccc(Cc2ccccc2)nc1", "delta_h_a_to_b_kj_per_mol": -113.0, "delta_g_a_to_b_kj_per_mol": -112.7}
{"tautomer_a": "C=C(O)c1ccc(Cl)cn1", "tautomer_b": "CC(=O)c1ccc(Cl)cn1", "delta_h_a_to_b_kj_per_mol": -36.1, "delta_g_a_to_b_kj_per_mol": -39.5}
{"tautomer_a": "C=C(O)c1ccc(F)cn1", "tautomer_b": "CC(=O)c1ccc(F)cn1", "delta_h_a_to_b_kj_per_mol": -37.5, "delta_g_a_to_b_kj_per_mol": -40.9}
{"tautomer_a": "C=C(O)c1ccc(N(C)C)cn1", "tautomer_b": "CC(=O)c1ccc(N(C)C)cn1", "delta_h_a_to_b_kj_per_mol": -39.5, "delta_g_a_to_b_kj_per_mol": -43.1}
{"tautomer_a": "C=C(O)C1=CCC(=N)C=N1", "tautomer_b": "CC(=O)c1ccc(N)cn1", "delta_h_a_to_b_kj_per_mol": -169.3, "delta_g_a_to_b_kj_per_mol": -170.4}
{"tautomer_a": "C=C(O)C1C=CC(=N)C=N1", "tautomer_b": "CC(=O)c1ccc(N)cn1", "delta_h_a_to_b_kj_per_mol": -172.3, "delta_g_a_to_b_kj_per_mol": -175.2}
{"tautomer_a": "CC(=O)C1=CCC(=N)C=N1", "tautomer_b": "CC(=O)c1ccc(N)cn1", "delta_h_a_to_b_kj_per_mol": -125.6, "delta_g_a_to_b_kj_per_mol": -124.0}
{"tautomer_a": "CC(=O)C1C=CC(=N)C=N1", "tautomer_b": "CC(=O)c1ccc(N)cn1", "delta_h_a_to_b_kj_per_mol": -126.8, "delta_g_a_to_b_kj_per_mol": -126.6}
{"tautomer_a": "CC(=O)C1C=CC(=N)N=C1", "tautomer_b": "CC(=O)c1ccc(N)nc1", "delta_h_a_to_b_kj_per_mol": -136.1, "delta_g_a_to_b_kj_per_mol": -134.3}
{"tautomer_a": "C=C(O)C1C=CC(=N)N=C1", "tautomer_b": "CC(=O)c1ccc(N)nc1", "delta_h_a_to_b_kj_per_mol": -180.2, "delta_g_a_to_b_kj_per_mol": -180.8}
{"tautomer_a": "C=C(O)C1=CCC(=N)N=C1", "tautomer_b": "CC(=O)c1ccc(N)nc1", "delta_h_a_to_b_kj_per_mol": -171.6, "delta_g_a_to_b_kj_per_mol": -171.8}